# Conformers of FC(F)[C@@]1(CCC[C@H]2CCC[C@@H]3COC[C@H]23)CCCNC1, calculated (gas phase, atoms numbered as in the SMILES, hydrogens last, from a machine-learned potential, ±0.4 kJ/mol)

{"conformer": "1", "shape": "F1-C2-C4-C5 -74°; C2-C4-C5-C6 61°; C4-C5-C6-C7 171°; C5-C6-C7-C8 58°; C6-C7-C8-C9 54°; C2 on C4 axial; C5 on C4 equatorial; C7 on C8 axial; C13 on C12 equatorial; C15 on C16 axial", "relative_energy_kj_per_mol": 0.00}
{"conformer": "2", "shape": "F1-C2-C4-C5 -59°; C2-C4-C5-C6 -174°; C4-C5-C6-C7 -174°; C5-C6-C7-C8 -175°; C6-C7-C8-C9 166°; C2 on C4 axial; C5 on C4 equatorial; C7 on C8 axial; C13 on C12 equatorial; C15 on C16 axial", "relative_energy_kj_per_mol": 2.77}
{"conformer": "3", "shape": "F1-C2-C4-C5 69°; C2-C4-C5-C6 -67°; C4-C5-C6-C7 -168°; C5-C6-C7-C8 -56°; C6-C7-C8-C9 178°; C2 on C4 axial; C5 on C4 equatorial; C7 on C8 axial; C13 on C12 equatorial; C15 on C16 axial", "relative_energy_kj_per_mol": 6.35}
{"conformer": "4", "shape": "F1-C2-C4-C5 -73°; C2-C4-C5-C6 59°; C4-C5-C6-C7 172°; C5-C6-C7-C8 -101°; C6-C7-C8-C9 57°; C2 on C4 axial; C5 on C4 equatorial; C7 on C8 axial; C13 on C12 equatorial; C15 on C16 axial", "relative_energy_kj_per_mol": 6.99}
{"conformer": "5", "shape": "F1-C2-C4-C5 55°; C2-C4-C5-C6 41°; C4-C5-C6-C7 65°; C5-C6-C7-C8 57°; C6-C7-C8-C9 59°; C2 on C4 axial; C5 on C4 equatorial; C7 on C8 axial; C13 on C12 equatorial; C15 on C16 axial", "relative_energy_kj_per_mol": 9.02}